# Computed reaction enthalpies from bond strengths (isolated molecules, 298.15 K, bond dissociation enthalpies in kcal/mol, machine-learned potential, ±0.6 kcal/mol)

CC(=O)CCCCC=O + Cl → O=CCCCCCl + CC=O
Broken: C-C in CC(=O)CCCCC=O 84.0, Cl-H in Cl 103.0
Formed: C-Cl in O=CCCCCCl 85.5, C-H in CC=O 89.1
ΔH = 187.0 - 174.6 = 12.4 kcal/mol

O=C(O)N1CCN(Cc2ccccc2)CC1 + O → O=C(O)N1CCN(O)CC1 + Cc1ccccc1
Broken: N-C in O=C(O)N1CCN(Cc2ccccc2)CC1 70.3, O-H in O 118.6
Formed: N-O in O=C(O)N1CCN(O)CC1 63.4, C-H in Cc1ccccc1 89.5
ΔH = 188.9 - 152.9 = 36.0 kcal/mol